A distorted molecule, calculated positions (Å), relaxed positions (Å), forces (eV/Å, ±0.009) and work on the way back, half of force times distance (eV). Atoms in the order of the SMILES, hydrogens last

## CS(=O)(=O)[SiH2]Cc1ccco1

21
positions, relaxed positions, forces, work
C 1.68 -1.18 0.46 1.74 -1.20 0.31 -3.35 3.52 -4.77 0.22
S 0.21 -1.93 1.08 0.34 -2.00 1.05 1.59 -4.14 -4.28 0.31
O -0.46 -2.61 -0.11 -0.41 -2.64 -0.01 0.92 2.26 2.95 0.14
O 0.84 -2.83 2.03 0.84 -2.79 2.15 -1.03 -0.05 1.26 0.07
Si -0.99 -0.39 1.88 -0.96 -0.42 1.89 0.04 2.54 -1.68 -0.05
C -1.86 0.52 0.35 -1.82 0.42 0.46 1.60 0.62 4.03 0.22
C -0.86 1.07 -0.53 -0.87 0.95 -0.55 -4.29 -3.91 -1.12 0.27
C -0.68 0.74 -1.83 -0.64 0.67 -1.86 -3.98 -3.51 0.50 0.04
C 0.34 1.42 -2.21 0.47 1.49 -2.26 11.33 7.09 -2.83 1.06
C 0.93 2.23 -1.14 0.83 2.19 -1.16 -5.83 -5.42 -1.16 0.41
O 0.00 1.82 -0.06 0.03 1.88 -0.10 5.44 5.73 1.28 0.23
H 2.25 -0.64 1.12 2.27 -0.63 1.07 0.92 1.00 1.49 -0.02
H 2.19 -1.90 -0.06 2.36 -2.01 -0.06 1.18 -2.14 -0.59 0.22
H 1.33 -0.47 -0.56 1.40 -0.56 -0.50 0.92 -1.46 3.10 0.19
H -1.88 -1.17 2.59 -1.88 -1.17 2.75 -1.32 -0.81 1.37 0.11
H 0.02 0.46 2.52 -0.10 0.49 2.66 -0.17 -0.03 0.40 0.04
H -2.36 -0.30 0.03 -2.46 -0.33 -0.02 -1.74 -2.03 -1.78 0.16
H -2.54 1.21 0.86 -2.47 1.21 0.84 -0.01 0.23 -0.40 0.00
H -1.07 -0.09 -2.36 -1.19 -0.04 -2.46 -0.85 -0.14 -0.11 0.05
H 1.11 1.52 -3.14 0.93 1.54 -3.23 -2.81 -0.87 1.71 0.17
H 1.63 2.96 -1.01 1.59 2.93 -0.97 1.44 1.54 0.61 -0.04

Sum of the work: 3.80 eV. Energy above the relaxed shape: 3.88 eV